# Conformers, calculated (gas phase, atoms numbered as in the SMILES, hydrogens last, ±0.4 kJ/mol)

## CC(=O)[C@H]1CC[C@@H](C)C[C@H]2CCNC[C@]21[Si](C)(C)C

conformer: shape, ΔE (kJ/mol)
1: C1-C2-C4-C5 -56°; C14-C15-Si16-C17 -78°; C9 on C10 axial; Si16 on C15 axial; C4 on C15 equatorial, 0.0
2: C1-C2-C4-C5 132°; C14-C15-Si16-C17 159°; C9 on C10 equatorial; Si16 on C15 equatorial; C4 on C15 axial, 0.8
3: C1-C2-C4-C5 -38°; C14-C15-Si16-C17 157°; C9 on C10 equatorial; Si16 on C15 equatorial; C4 on C15 axial, 2.9
4: C1-C2-C4-C5 78°; C14-C15-Si16-C17 87°; C9 on C10 axial; Si16 on C15 axial; C4 on C15 equatorial, 6.6

## COC(=O)C[C@H](N)[SiH3]

1: C1-O2-C3-O4 1°; O2-C3-C5-C6 -179°; C3-C5-C6-N7 -65°; C5-C6-N7-H15 -175°, 0.0
2: C1-O2-C3-O4 0°; O2-C3-C5-C6 -165°; C3-C5-C6-N7 68°; C5-C6-N7-H15 163°, 4.7
3: C1-O2-C3-O4 2°; O2-C3-C5-C6 97°; C3-C5-C6-N7 66°; C5-C6-N7-H15 -54°, 5.2
4: C1-O2-C3-O4 0°; O2-C3-C5-C6 138°; C3-C5-C6-N7 66°; C5-C6-N7-H15 -53°; hydrogen bond N7-H···O4 2.27 Å, 7.3
5: C1-O2-C3-O4 1°; O2-C3-C5-C6 -152°; C3-C5-C6-N7 -168°; C5-C6-N7-H15 -59°, 8.1

## C=CO[C@H](/C=C/P(C)C)C(C)(C)C

1: C1-C2-O3-C4 6°; C2-O3-C4-C5 -80°; O3-C4-C5-C6 -13°; C5-C6-P7-C8 -130°; O3-C4-C10-C11 -62°, 0.0
2: C1-C2-O3-C4 173°; C2-O3-C4-C5 -75°; O3-C4-C5-C6 -11°; C5-C6-P7-C8 -132°; O3-C4-C10-C11 60°, 3.1
3: C1-C2-O3-C4 1°; C2-O3-C4-C5 -78°; O3-C4-C5-C6 130°; C5-C6-P7-C8 74°; O3-C4-C10-C11 -59°, 7.4